**Acidities, calculated (gas phase, 298.15 K, ±0.03 eV)**

**O=C(NCS)c1cccc(Cc2ccccc2)c1**

ion formed: atom; deprotonation enthalpy (eV)
O=C(NC[S-])c1cccc(Cc2ccccc2)c1: S; 14.828
O=C([N-]CS)c1cccc(Cc2ccccc2)c1: N; 14.914

**C=CCC(=O)N(C)CN**

C=C[CH-]C(=O)N(C)CN: C; 15.537
C=CCC(=O)N(C)C[NH-]: N; 16.400

**NC(=O)c1cccc2ccc(Cl)cc12**

[NH-]C(=O)c1cccc2ccc(Cl)cc12: N; 15.151

**CCOC12CCCC1C([N+](=O)[O-])CN2C**

CCOC12CCCC1[C-]([N+](=O)[O-])CN2C: C; 15.154

**CC(=O)NC1(N(C)C)OCSC1N(C)C**

CC(=O)[N-]C1(N(C)C)OCSC1N(C)C: N; 15.072
[CH2-]C(=O)NC1(N(C)C)OCSC1N(C)C: C; 16.043

**N#CN1CCC(S)C1**

N#CN1CCC([S-])C1: S; 14.671